## Reaction thermochemistry, computed (isolated molecules, 298.15 K, from a machine-learned potential, ±4 kJ/mol)

reaction: type, ΔH (kJ/mol), Gibbs energy of reaction (kJ/mol)
- O=C(Nc1ncon1)Nc1nnco1 + water (O) = Nc1ncon1 + O=C(O)Nc1nnco1: hydrolysis of the C(=O)-N bond, -4.6, -9.7
- O=C(Nc1ncon1)Nc1nnco1 + nitric acid (O[N+](=O)[O-]) = O=C(Nc1ncon1)Nc1nnc([N+](=O)[O-])o1 + water (O): nitration of the aromatic ring with nitric acid, -63.3, -57.1
- O=C(Nc1nn[nH]n1)c1nccc2nncnc12 + methane (C) = Cc1nccc2nncnc12 + O=CNc1nn[nH]n1: exchange of groups with methane, -0.7, -14.1
- O=C(Nc1nn[nH]n1)c1nccc2nncnc12 + chlorine (ClCl) = O=C(Nc1nn[nH]n1)c1nc(Cl)cc2nncnc12 + hydrogen chloride (Cl): chlorination of the aromatic ring, -119.0, -116.9